Relaxed molecules: calculated positions (pm); atoms in the order of the SMILES, hydrogens last

## CC/N=C(/C[S@](C)=O)OC

Bonds of each atom but hydrogen, with their lengths:
C1: C2 151.5, H11 109.0, H12 108.8, H13 108.9
C2: C1 151.5, N3 146.0, H14 109.3, H15 109.3
N3: C2 146.0, C4 126.9
C4: N3 126.9, C5 150.0, O9 135.1
C5: C4 150.0, S6 182.7, H16 108.7, H17 108.8
S6: C5 182.7, C7 178.8, O8 148.5
C7: S6 178.8, H18 108.7, H19 108.7, H20 108.9
O8: S6 148.5
O9: C4 135.1, C10 142.9
C10: O9 142.9, H21 108.5, H22 108.7, H23 109.0

Angles: C1–C2–N3 110°, C2–N3–C4 117°, N3–C4–C5 119°, N3–C4–O9 121°, C5–C4–O9 120°, C4–C5–S6 115°, C5–S6–C7 98°, C5–S6–O8 108°, C7–S6–O8 107°, C4–O9–C10 120°

N3=C4 Z: C2 and O9 on the same side

23
CC/N=C(/C[S@](C)=O)OC
C 81.3 214.1 -239.1
C 111.5 91.2 -155.9
N -12.2 37.2 -100.2
C -2.2 -63.6 -23.8
C -127.3 -120.7 36.1
S -172.1 -56.1 201.0
C -172.2 118.1 160.6
O -57.1 -78.6 292.2
O 118.2 -118.1 4.3
C 126.9 -233.4 88.3
H 13.1 189.1 -320.4
H 34.0 290.8 -178.1
H 172.6 255.3 -281.8
H 160.6 14.7 -216.6
H 181.2 115.4 -75.2
H -210.8 -95.5 -28.8
H -123.4 -228.6 49.4
H -201.2 169.5 251.9
H -72.6 147.9 129.0
H -244.3 137.0 81.2
H 233.2 -250.9 101.5
H 80.2 -214.7 184.7
H 82.6 -320.1 39.3

## CC#CCC[C@H](Cl)c1ccc(Cl)cc1

Bonds of each atom but hydrogen, with their lengths:
C1: C2 146.0, H15 108.8, H16 108.8, H17 108.8
C2: C1 146.0, C3 120.6
C3: C2 120.6, C4 146.4
C4: C3 146.4, C5 153.2, H18 109.2, H19 109.1
C5: C4 153.2, C6 152.2, H20 109.0, H21 109.1
C6: C5 152.2, Cl7 180.0, C8 150.2, H22 108.8
Cl7: C6 180.0
C8: C6 150.2, C9 139.2, C14 139.4
C9: C8 139.2, C10 139.0, H23 108.1
C10: C9 139.0, C11 138.6, H24 108.0
C11: C10 138.6, Cl12 173.1, C13 139.1
Cl12: C11 173.1
C13: C11 139.1, C14 138.7, H25 108.0
C14: C8 139.4, C13 138.7, H26 108.2

Angles: C1–C2–C3 179°, C2–C3–C4 178°, C3–C4–C5 113°, C4–C5–C6 112°, C5–C6–Cl7 109°, C5–C6–C8 113°, Cl7–C6–C8 111°, C6–C8–C9 120°, C6–C8–C14 121°, C9–C8–C14 119°, C8–C9–C10 121°, C9–C10–C11 119°, C10–C11–Cl12 120°, C10–C11–C13 121°, Cl12–C11–C13 119°, C11–C13–C14 119°, C8–C14–C13 121°

C6 [C@H]: H22, Cl7, C8 anticlockwise seen from C5

26
CC#CCC[C@H](Cl)c1ccc(Cl)cc1
C -95.2 336.7 -242.6
C -126.8 208.1 -181.1
C -154.5 102.6 -129.6
C -184.4 -26.9 -68.1
C -95.3 -139.5 -121.6
C 52.5 -110.7 -99.7
Cl 148.2 -244.4 -172.9
C 88.3 -93.0 45.1
C 120.6 33.7 92.8
C 147.6 54.5 227.6
C 141.9 -53.1 314.7
Cl 175.4 -28.8 482.8
C 109.9 -180.7 269.4
C 83.2 -199.8 134.6
H -86.1 326.8 -350.6
H -1.4 376.2 -204.1
H -173.5 409.4 -221.9
H -172.4 -18.9 40.1
H -288.7 -52.7 -86.8
H -112.6 -152.9 -228.4
H -121.2 -232.9 -71.5
H 80.9 -21.5 -155.1
H 123.8 117.2 24.2
H 172.8 152.7 264.9
H 106.7 -263.2 339.0
H 60.1 -299.1 98.5

## C[C@H](Br)CCB(O)O

Bonds of each atom but hydrogen, with their lengths:
C1: C2 151.1, H9 108.9, H10 109.2, H11 108.6
C2: C1 151.1, Br3 197.0, C4 151.6, H12 108.7
Br3: C2 197.0
C4: C2 151.6, C5 152.6, H13 109.4, H14 109.2
C5: C4 152.6, B6 157.5, H15 109.2, H16 109.5
B6: C5 157.5, O7 136.4, O8 136.7
O7: B6 136.4, H17 96.0
O8: B6 136.7, H18 95.6

Angles: C1–C2–Br3 108°, C1–C2–C4 113°, Br3–C2–C4 110°, C2–C4–C5 115°, C4–C5–B6 115°, C5–B6–O7 119°, C5–B6–O8 123°, O7–B6–O8 117°

C2 [C@H]: H12, Br3, C4 anticlockwise seen from C1

18
C[C@H](Br)CCB(O)O
C 201.1 -161.5 -40.5
C 117.2 -41.3 -3.7
Br 215.9 64.9 129.7
C -19.2 -79.2 50.6
C -110.0 38.7 84.5
B -146.4 132.2 -36.9
O -133.4 84.8 -164.1
O -194.4 259.4 -22.4
H 215.9 -225.9 46.1
H 149.3 -218.7 -117.8
H 298.4 -131.8 -78.6
H 107.3 26.6 -88.0
H -66.7 -140.0 -27.0
H -5.2 -143.4 137.8
H -65.9 97.2 165.5
H -204.3 -0.1 124.4
H -161.2 149.8 -229.0
H -198.7 287.9 68.8

## COC(=O)COC(=O)/C=C\C#N

Bonds of each atom but hydrogen, with their lengths:
C1: O2 143.4, H13 108.6, H14 108.4, H15 108.8
O2: C1 143.4, C3 133.6
C3: O2 133.6, O4 119.9, C5 151.3
O4: C3 119.9
C5: C3 151.3, O6 141.6, H16 108.8, H17 108.6
O6: C5 141.6, C7 134.0
C7: O6 134.0, O8 120.4, C9 148.0
O8: C7 120.4
C9: C7 148.0, C10 133.9, H18 108.1
C10: C9 133.9, C11 143.0, H19 108.1
C11: C10 143.0, N12 115.9
N12: C11 115.9

Angles: C1–O2–C3 114°, O2–C3–O4 125°, O2–C3–C5 110°, O4–C3–C5 125°, C3–C5–O6 111°, C5–O6–C7 115°, O6–C7–O8 124°, O6–C7–C9 113°, O8–C7–C9 123°, C7–C9–C10 127°, C9–C10–C11 127°, C10–C11–N12 175°

C9=C10 Z: C7 and C11 on the same side

19
COC(=O)COC(=O)/C=C\C#N
C -299.2 115.4 -192.5
O -232.1 127.0 -66.3
C -114.2 64.5 -60.5
O -64.3 2.7 -150.3
C -52.4 85.4 76.0
O 69.9 14.8 86.8
C 56.9 -118.2 96.6
O -48.5 -175.7 105.9
C 186.9 -188.9 96.6
C 309.0 -134.6 88.7
C 339.8 4.7 79.1
N 374.9 114.9 72.1
H -237.3 156.6 -271.7
H -391.1 171.9 -182.0
H -320.2 10.9 -214.1
H -123.0 54.1 152.7
H -28.0 190.4 89.0
H 177.6 -296.3 104.0
H 395.3 -199.7 89.9

## OC/C(O)=C/Br

Bonds of each atom but hydrogen, with their lengths:
O1: C2 141.3, H7 96.1
C2: O1 141.3, C3 149.6, H8 108.6, H9 109.5
C3: C2 149.6, O4 135.3, C5 133.2
O4: C3 135.3, H10 96.5
C5: C3 133.2, Br6 188.4, H11 107.4
Br6: C5 188.4

Angles: O1–C2–C3 112°, C2–C3–O4 112°, C2–C3–C5 123°, O4–C3–C5 125°, C3–C5–Br6 121°

C3=C5 Z: O4 and Br6 on the same side

11
OC/C(O)=C/Br
O 87.4 -127.9 -143.3
C 106.3 -20.6 -53.3
C -21.7 19.9 12.8
O -115.1 57.3 -77.7
C -39.0 19.0 144.9
Br -202.0 75.1 220.9
H 18.9 -101.8 -205.4
H 177.4 -53.8 21.8
H 148.1 66.6 -104.7
H -196.6 79.2 -30.9
H 36.2 -13.1 214.5

## C[Si](C)(C)/C=C(/S)C1CC1

Bonds of each atom but hydrogen, with their lengths:
C1: Si2 186.8, H11 109.1, H12 108.8, H13 109.1
Si2: C1 186.8, C3 187.1, C4 187.1, C5 186.8
C3: Si2 187.1, H14 109.1, H15 109.1, H16 109.2
C4: Si2 187.1, H17 108.9, H18 109.1, H19 109.1
C5: Si2 186.8, C6 134.5, H20 109.0
C6: C5 134.5, S7 177.3, C8 148.7
S7: C6 177.3, H21 133.8
C8: C6 148.7, C9 149.9, C10 150.8, H22 108.3
C9: C8 149.9, C10 150.3, H23 107.9, H24 107.9
C10: C8 150.8, C9 150.3, H25 107.9, H26 108.0

Angles: C1–Si2–C3 108°, C1–Si2–C4 110°, C1–Si2–C5 113°, C3–Si2–C4 108°, C3–Si2–C5 105°, C4–Si2–C5 112°, Si2–C5–C6 131°, C5–C6–S7 118°, C5–C6–C8 127°, S7–C6–C8 115°, C6–C8–C9 121°, C6–C8–C10 118°, C9–C8–C10 60°, C8–C9–C10 60°, C8–C10–C9 60°

C5=C6 E: Si2 and S7 on opposite sides

26
C[Si](C)(C)/C=C(/S)C1CC1
C -8.0 -3.9 213.0
Si -125.3 2.3 67.7
C -282.0 -88.6 114.5
C -171.3 179.3 28.3
C -61.4 -87.9 -82.9
C 64.1 -110.0 -125.9
S 88.9 -228.7 -255.3
C 188.7 -50.3 -71.0
C 197.1 95.5 -37.3
C 268.4 43.0 -158.7
H 26.8 -105.8 230.5
H 79.2 59.7 199.2
H -60.0 29.4 303.0
H -330.0 -41.9 200.6
H -261.2 -192.6 140.0
H -353.6 -88.2 32.1
H -85.1 240.9 3.2
H -220.7 225.0 114.2
H -240.7 183.1 -55.8
H -139.1 -139.2 -139.6
H 210.5 -186.7 -292.1
H 247.5 -117.9 -10.1
H 256.2 124.2 48.3
H 109.2 155.6 -54.7
H 376.0 35.8 -156.1
H 225.9 67.9 -254.8